Isomers (calculated, gas phase, 298.15 K, ±1 kJ/mol)

C10H16N4O4S:

isomer                                 relative enthalpy (kJ/mol)
CN1CC[C@@](CO)(OCc2nnsn2)OC[C@@H]1C=O  0.0
CN1CC[C@@](CO)(OCc2nnsn2)OC[C@H]1C=O   0.4

C5H13O2PS:

isomer                     relative enthalpy (kJ/mol)
CP(C)C[C@@H](O)[C@@H](O)S  0.0
CP(C)C[C@@H](O)[C@H](O)S   1.5

C11H13BO3:

isomer                      relative enthalpy (kJ/mol)
COc1ccc(/C=C/C=C/B(O)O)cc1  0.0
COc1ccc(/C=C/C=C\B(O)O)cc1  4.8
COc1ccc(/C=C\C=C\B(O)O)cc1  12.1
COc1ccc(/C=C\C=C/B(O)O)cc1  18.7

C8H11NO4:

isomer                     relative enthalpy (kJ/mol)
CC(=O)NCC(=O)/C=C/CC(=O)O  0.0
CC(=O)NCC(=O)/C=C\CC(=O)O  0.4